Geometry (calculated, gas phase, Å, at the energy minimum)

30
C11H14F3PS
H 3.37 -3.81 0.48
H -0.50 2.51 2.07
C 0.03 -0.15 2.21
H 1.21 -1.76 -2.39
C -2.55 1.88 -0.55
C -1.87 2.61 0.43
H 4.13 -2.24 0.12
C -0.88 0.56 1.25
C -1.56 -0.15 0.27
H -2.93 -0.05 -1.39
H 1.21 0.22 -0.42
C -1.04 1.95 1.32
F -4.12 1.81 -2.30
H -0.14 0.18 3.23
H -0.13 -1.22 2.16
S 1.79 0.21 1.91
F -4.31 3.41 -0.87
H 2.08 -3.27 -2.15
P 1.68 -2.15 -0.04
F -2.71 3.43 -2.31
C -3.43 2.63 -1.51
C 1.93 -0.33 0.19
H -1.99 3.68 0.49
H 2.96 -1.73 -2.10
H 3.34 -2.52 1.68
C 3.29 -2.73 0.62
H 2.94 -0.04 -0.13
C 2.02 -2.23 -1.84
H -1.44 -1.22 0.21
C -2.40 0.51 -0.63
SMILES: CP(C)CSCc1ccc(C(F)(F)F)cc1

27
C10H14ClPS
H -1.96 -3.34 -1.42
H 0.99 2.84 3.58
C 1.40 -0.40 2.67
C -1.15 0.30 -0.96
H 1.83 0.30 -1.24
Cl 1.13 0.51 5.19
C 1.21 2.14 1.56
H -1.80 -2.47 0.10
H -2.17 0.56 -1.24
H -2.39 -0.81 -3.36
C 1.23 0.71 3.48
H -1.21 -1.99 -3.96
C 1.49 -0.23 1.29
H 1.62 -1.09 0.65
P -0.65 -1.32 -1.70
C 1.40 1.04 0.72
H 2.14 2.03 -1.04
H -0.77 -0.28 -3.88
H 1.12 3.13 1.13
C -1.33 -1.08 -3.38
S -0.12 1.68 -1.51
C 1.13 1.98 2.93
C 1.47 1.21 -0.77
C -1.98 -2.35 -0.97
H 1.48 -1.39 3.11
H -1.11 0.23 0.13
H -2.97 -1.91 -1.11
SMILES: CP(C)CSCc1ccc(Cl)cc1

24
C8H13PS2
C -1.18 2.74 -1.71
H -2.07 2.76 -2.33
H 1.88 0.11 -1.25
H -2.42 -1.40 0.22
S 0.64 3.40 -0.04
C 0.88 -3.07 1.02
H -0.46 0.44 1.01
H 0.75 -4.03 0.52
H -1.33 4.68 -0.69
C -0.25 1.66 -1.69
C 0.25 -0.36 1.24
H 1.94 -2.83 1.02
C -1.74 -2.18 0.57
H 2.89 1.43 -0.66
P -0.02 -1.78 0.08
H -1.85 -2.29 1.65
C 0.80 1.88 -0.84
H 0.53 -3.15 2.05
H -0.35 0.76 -2.27
S 1.93 0.30 1.15
C -0.82 3.75 -0.87
H 0.11 -0.67 2.27
C 1.92 0.95 -0.55
H -2.04 -3.11 0.09
SMILES: CP(C)CSCc1cccs1